**Interaction energies (computed, isolated molecules, molecules kept rigid in the shapes that they have in contact, zero with the same shapes far apart, from a machine-learned potential, ±0.004 eV)**

C[C@@H](F)CN and dimethyl ether (COC), N···O:

distance (Å)	interaction energy (eV)
2.62	-0.064
2.82	-0.167
3.02	-0.190
3.22	-0.178
3.42	-0.155
3.72	-0.117
4.02	-0.086
4.52	-0.052
5.02	-0.032
6.02	-0.014
7.02	-0.008
9.02	-0.003

C=CCBCC and hydrogen chloride (Cl), C···Cl:

distance (Å)	interaction energy (eV)
3.21	-0.071
3.41	-0.147
3.61	-0.165
3.81	-0.155
4.01	-0.135
4.31	-0.103
4.61	-0.075
5.11	-0.044
5.61	-0.027
6.61	-0.011
7.61	-0.005
9.61	-0.002

C[C@@H](O)[C@@H](O)[SiH3] and uracil (O=c1cc[nH]c(=O)[nH]1), O···H:

distance (Å)	interaction energy (eV)
1.41	-0.238
1.61	-0.637
1.81	-0.722
2.01	-0.677
2.21	-0.586
2.51	-0.444
2.81	-0.328
3.31	-0.198
3.81	-0.125
4.81	-0.056
5.81	-0.029
7.81	-0.011

ethanol (CCO) and [SiH4], O···Si:

distance (Å)	interaction energy (eV)
2.66	-0.049
2.86	-0.103
3.06	-0.115
3.26	-0.108
3.46	-0.093
3.76	-0.069
4.06	-0.049
4.56	-0.028
5.06	-0.016
6.06	-0.006
7.06	-0.003
9.06	-0.001

acetylene (C#C) and dimethyl disulfide (CSSC), C···S:

distance (Å)	interaction energy (eV)
3.31	-0.064
3.51	-0.114
3.71	-0.126
3.91	-0.119
4.11	-0.105
4.41	-0.082
4.71	-0.061
5.21	-0.036
5.71	-0.022
6.71	-0.008
7.71	-0.004
9.71	-0.001

C#C/C=C/CBr and hydrogen chloride (Cl), C···Cl:

distance (Å)	interaction energy (eV)
3.19	-0.070
3.39	-0.149
3.59	-0.168
3.79	-0.158
3.99	-0.138
4.29	-0.104
4.59	-0.076
5.09	-0.044
5.59	-0.026
6.59	-0.009
7.59	-0.003
9.59	0.000